## Vibrations, computed (gas phase, harmonic)

### C=C[C@@H](OC(=O)COC)C(C)=O, C8H12O4

Harmonic vibrations (cm^-1): 33, 42, 60, 81, 98, 119, 140, 142, 190, 220, 263, 295, 321, 347, 383, 422, 493, 564, 582, 647, 684, 734, 862, 927, 956, 965, 975, 987, 1020, 1030, 1046, 1087, 1177, 1184, 1186, 1202, 1230, 1246, 1293, 1314, 1320, 1366, 1394, 1417, 1463, 1467, 1475, 1485, 1488, 1499, 1521, 1694, 1793, 1812, 3010, 3013, 3045, 3080, 3094, 3104, 3118, 3148, 3154, 3167, 3177, 3244
Zero-point energy: 509.0 kJ/mol
Entropy at 298.15 K (vibrations below 60 cm^-1 counted as 60): 492.2 J/(mol K)
Rotational constants (GHz): 1.720, 0.529, 0.456

### Clc1[nH]cnc1C[C@@H]1Cc2ccccc2CN1, C13H14ClN3

Harmonic vibrations (cm^-1): 21, 38, 65, 95, 151, 166, 199, 214, 245, 272, 310, 360, 379, 432, 442, 484, 497, 504, 513, 525, 601, 643, 659, 697, 720, 746, 754, 780, 819, 825, 863, 874, 902, 956, 957, 961, 995, 1014, 1035, 1057, 1070, 1088, 1099, 1130, 1145, 1170, 1176, 1205, 1217, 1221, 1231, 1238, 1271, 1280, 1306, 1311, 1327, 1358, 1363, 1366, 1390, 1421, 1468, 1472, 1477, 1491, 1500, 1518, 1525, 1538, 1618, 1631, 1656, 2905, 2921, 3020, 3040, 3066, 3073, 3093, 3164, 3167, 3188, 3203, 3266, 3507, 3671
Zero-point energy: 665.9 kJ/mol
Entropy at 298.15 K (vibrations below 60 cm^-1 counted as 60): 496.8 J/(mol K)
Rotational constants (GHz): 1.097, 0.188, 0.167

### C[Si](C)(C)c1cc2ccccc2s1, C11H14SSi

Harmonic vibrations (cm^-1): 17, 57, 85, 149, 153, 170, 171, 181, 184, 194, 206, 249, 302, 346, 368, 432, 497, 506, 572, 574, 640, 674, 679, 706, 709, 721, 740, 756, 773, 774, 848, 856, 865, 866, 875, 875, 958, 991, 1001, 1038, 1091, 1150, 1176, 1207, 1269, 1288, 1290, 1296, 1322, 1356, 1456, 1456, 1459, 1461, 1469, 1469, 1478, 1490, 1535, 1603, 1640, 3027, 3028, 3030, 3109, 3111, 3113, 3115, 3116, 3117, 3180, 3188, 3195, 3198, 3208
Zero-point energy: 565.0 kJ/mol
Entropy at 298.15 K (vibrations below 60 cm^-1 counted as 60): 497.4 J/(mol K)
Rotational constants (GHz): 1.506, 0.351, 0.312

### CC(=O)OCNC(=O)NCC=O, C6H10N2O4

Harmonic vibrations (cm^-1): 57, 67, 83, 88, 100, 130, 154, 162, 205, 305, 321, 357, 397, 486, 553, 582, 606, 632, 661, 690, 720, 759, 811, 872, 891, 937, 968, 1042, 1074, 1075, 1110, 1198, 1216, 1263, 1287, 1327, 1358, 1383, 1403, 1409, 1431, 1444, 1481, 1488, 1493, 1530, 1601, 1771, 1778, 1789, 2944, 3058, 3067, 3113, 3116, 3150, 3176, 3183, 3532, 3631
Zero-point energy: 457.7 kJ/mol
Entropy at 298.15 K (vibrations below 60 cm^-1 counted as 60): 467.4 J/(mol K)
Rotational constants (GHz): 1.222, 0.847, 0.614

### O=C[C@@H]1C(=O)NC(=O)[C@@H]1[SiH3], C5H7NO3Si

Harmonic vibrations (cm^-1): 24, 96, 134, 162, 166, 247, 304, 326, 384, 507, 526, 595, 618, 630, 644, 665, 709, 757, 817, 865, 919, 928, 963, 975, 998, 1013, 1115, 1153, 1190, 1222, 1262, 1323, 1353, 1376, 1406, 1779, 1796, 1836, 2260, 2280, 2295, 2999, 3058, 3070, 3624
Zero-point energy: 307.3 kJ/mol
Entropy at 298.15 K (vibrations below 60 cm^-1 counted as 60): 407.7 J/(mol K)
Rotational constants (GHz): 1.485, 1.201, 0.721

### CP(C)[C@@H](Oc1occ(Cl)c1S(=O)(=O)NC(C)(C)C)C(N)=O, C12H20ClN2O5PS

Harmonic vibrations (cm^-1): 20, 22, 34, 36, 58, 64, 85, 104, 121, 127, 154, 162, 172, 190, 194, 210, 232, 235, 237, 269, 281, 283, 291, 303, 309, 322, 328, 342, 346, 373, 394, 410, 446, 459, 481, 487, 499, 518, 560, 580, 603, 604, 632, 649, 689, 720, 725, 733, 734, 769, 776, 803, 843, 881, 898, 912, 941, 945, 948, 969, 970, 978, 1020, 1039, 1062, 1065, 1098, 1101, 1138, 1186, 1218, 1240, 1245, 1268, 1276, 1311, 1321, 1323, 1336, 1387, 1404, 1404, 1407, 1420, 1430, 1455, 1463, 1468, 1478, 1481, 1484, 1494, 1497, 1509, 1516, 1529, 1581, 1632, 1651, 1747, 3032, 3032, 3036, 3036, 3046, 3102, 3109, 3115, 3121, 3123, 3124, 3125, 3129, 3130, 3139, 3150, 3308, 3517, 3560, 3688
Zero-point energy: 859.9 kJ/mol
Entropy at 298.15 K (vibrations below 60 cm^-1 counted as 60): 695.6 J/(mol K)
Rotational constants (GHz): 0.341, 0.159, 0.134